Conformers (calculated, gas phase, atoms numbered as in the SMILES, hydrogens last, ±0.004 eV)

CS(=O)(=O)c1ccc2c(c1)[C@@H](C[C@H](O)NN)SCN2:

conformer  shape                                                                                                      relative energy (eV)
1          C1-S2-C5-C6 -89°; C9-C11-C12-C13 -169°; C11-C12-C13-O14 -171°; C12-C13-O14-H30 -52°; C12-C13-N15-N16 178°  0.000
2          C1-S2-C5-C6 -87°; C9-C11-C12-C13 -178°; C11-C12-C13-O14 -179°; C12-C13-O14-H30 74°; C12-C13-N15-N16 179°   0.058
3          C1-S2-C5-C6 -90°; C9-C11-C12-C13 -140°; C11-C12-C13-O14 67°; C12-C13-O14-H30 -167°; C12-C13-N15-N16 -176°  0.072
4          C1-S2-C5-C6 94°; C9-C11-C12-C13 60°; C11-C12-C13-O14 65°; C12-C13-O14-H30 -52°; C12-C13-N15-N16 -177°      0.087
5          C1-S2-C5-C6 99°; C9-C11-C12-C13 -57°; C11-C12-C13-O14 -52°; C12-C13-O14-H30 -61°; C12-C13-N15-N16 73°      0.147

CC(C)(C)NCc1c(Br)nnn1B(O)OC(=O)O:

conformer  shape                                                                                                                               relative energy (eV)
1          C1-C2-N5-C6 179°; C2-N5-C6-C7 -177°; N5-C6-C7-C8 122°; N11-N12-B13-O14 -160°; N12-B13-O14-H31 8°; hydrogen bond O14-H···N5 1.69 Å   0.000
2          C1-C2-N5-C6 173°; C2-N5-C6-C7 177°; N5-C6-C7-C8 101°; N11-N12-B13-O14 164°; N12-B13-O14-H31 180°; hydrogen bond O14-H···O17 1.88 Å  0.083
3          C1-C2-N5-C6 -76°; C2-N5-C6-C7 175°; N5-C6-C7-C8 103°; N11-N12-B13-O14 -9°; N12-B13-O14-H31 0°; hydrogen bond O14-H···N11 2.26 Å     0.119
4          C1-C2-N5-C6 73°; C2-N5-C6-C7 -79°; N5-C6-C7-C8 138°; N11-N12-B13-O14 -6°; N12-B13-O14-H31 1°; hydrogen bond O14-H···N11 2.07 Å      0.177
5          C1-C2-N5-C6 50°; C2-N5-C6-C7 166°; N5-C6-C7-C8 -98°; N11-N12-B13-O14 163°; N12-B13-O14-H31 178°                                     0.291

O/N=C/[C@@H]1CCC[C@@H](F)CCN1:

conformer  shape                                                                  relative energy (eV)
1          H13-O1-N2-C3 180°; N2-C3-C4-C5 127°; hydrogen bond N12-H···N2 2.14 Å   0.000
2          H13-O1-N2-C3 -180°; N2-C3-C4-C5 -120°                                  0.068
3          H13-O1-N2-C3 -180°; N2-C3-C4-C5 123°                                   0.079
4          H13-O1-N2-C3 180°; N2-C3-C4-C5 -121°                                   0.106
5          H13-O1-N2-C3 -180°; N2-C3-C4-C5 124°; hydrogen bond N12-H···N2 2.13 Å  0.130

O/N=C/[C@@H]1CCC[C@H](F)CCN1:

conformer  shape                                                                  relative energy (eV)
1          H13-O1-N2-C3 180°; N2-C3-C4-C5 130°; hydrogen bond N12-H···N2 2.14 Å   0.000
2          H13-O1-N2-C3 -180°; N2-C3-C4-C5 -115°                                  0.051
3          H13-O1-N2-C3 179°; N2-C3-C4-C5 132°; hydrogen bond N12-H···N2 2.14 Å   0.056
4          H13-O1-N2-C3 -180°; N2-C3-C4-C5 125°; hydrogen bond N12-H···N2 2.13 Å  0.059
5          H13-O1-N2-C3 -180°; N2-C3-C4-C5 1°                                     0.077